A relaxed molecule: computed positions (Å); atoms in the order of the SMILES, hydrogens last

**CC#C[C@H]1N[C@@H]1[N+](=O)[O-]**

Double bond: N7=O8
Triple bond: C2#C3

{"atoms": ["C", "C", "C", "C", "N", "C", "N", "O", "O", "H", "H", "H", "H", "H", "H"],
 "positions": [[-2.365, -0.285, 2.441], [-1.347, -0.363, 1.399], [-0.512, -0.432, 0.532], [0.501, -0.51, -0.485], [0.095, -0.275, -1.883], [0.912, 0.707, -1.232], [2.341, 0.763, -1.6], [2.931, 1.796, -1.338], [2.829, -0.227, -2.127], [-3.242, -0.865, 2.163], [-2.671, 0.746, 2.602], [-1.979, -0.677, 3.38], [1.292, -1.233, -0.331], [0.693, -0.836, -2.486], [0.522, 1.69, -1.033]]}